# Arch cut from zinc sulfide, Zn13S13, computed

Root-mean-square spreads of the atoms along three axes (Å): as cut 5.9 × 2.7 × 1.2, relaxed 2.7 × 1.9 × 1.7

Energy released: 24.1 eV, ±2%

---

# Skateboard cut from germanium, Ge59H76, heated, 1.5 ps at each temperature

temperature (K),bonds left from before heating,pieces,outcome
300,100%,1,holds its shape
700,100%,1,holds its shape
1100,100%,1,holds its shape
1600,100%,1,bends but holds
2200,96%,3,loses a piece

Pieces at the end of 2200 K: Ge59H74 and 2 H

---

# Snowman cut from magnesium oxide, Mg14O14

Root-mean-square spreads of the atoms along three axes (Å): as cut 3.2 × 1.4 × 1.3, relaxed 2.2 × 1.9 × 1.4

Energy released: 19.4 eV, ±2%